Geometry (computed, isolated molecules, Å, at the energy minimum):

C#CC[C@H]1C[C@@H]1C#N, C7H7N

15
C7H7N
C -0.2481 -2.7251 0.5925
C -0.5355 -1.5939 0.8925
C -0.8650 -0.2105 1.2267
C -0.1320 0.8061 0.3757
C 1.2669 0.5731 -0.0863
C 0.1286 0.5157 -1.0831
C -0.0185 1.5861 -2.0309
N -0.1337 2.4615 -2.7794
H -0.0087 -3.7290 0.3432
H -0.6245 -0.0331 2.2762
H -1.9408 -0.0658 1.1170
H -0.3927 1.8314 0.5962
H 1.7245 -0.3751 0.1512
H 1.9300 1.4213 -0.1461
H -0.1505 -0.4626 -1.4455

Rotational constants (GHz): 5.028, 1.121, 1.074

C#CC[C@H]1C[C@@H]1C(C)C, C9H14

23
C9H14
C -0.2474 -1.0832 3.5182
C 0.4888 -0.3961 2.8556
C 1.3758 0.4247 2.0333
C 1.2748 0.1335 0.5486
C 1.0541 -1.2662 0.0436
C -0.0253 -0.2283 -0.0995
C -0.3689 0.3265 -1.4589
C -0.9577 1.7267 -1.3331
C -1.3238 -0.6048 -2.1957
H -0.8886 -1.6860 4.1113
H 1.1445 1.4765 2.2144
H 2.4032 0.2649 2.3667
H 1.9356 0.7494 -0.0489
H 0.9102 -2.0435 0.7797
H 1.5828 -1.5649 -0.8506
H -0.8678 -0.3416 0.5747
H 0.5617 0.3917 -2.0336
H -1.1809 2.1516 -2.3117
H -0.2696 2.3968 -0.8177
H -1.8871 1.6955 -0.7612
H -1.5619 -0.2207 -3.1880
H -2.2589 -0.7031 -1.6413
H -0.8935 -1.5995 -2.3060

Rotational constants (GHz): 2.847, 0.871, 0.849